Isomers, calculated (isolated molecules, 298.15 K)

C7H6O2 (±1.7 kJ/mol)

| isomer | enthalpy above the lowest of these (kJ/mol) |
| --- | --- |
| C#CCOC(=O)CC#C | 336 |
| [O-]/[O+]=C\c1ccccc1 | 392 |
| CC1=CC(=O)C=CC1=O | 59 |
| C#CCC#CCC(=O)O | 283 |
| O=C[C@@H]1C=CC=CC1=O | 103 |
| O=C1C[C@@H]1c1ccco1 | 224 |
| O=COc1ccccc1 | 0 |
| C#CC[C@@H](C#C)C(=O)O | 287 |

C12H8ClN5O3 (±4 kJ/mol)

| isomer | enthalpy above the lowest of these (kJ/mol) |
| --- | --- |
| O=C(O[C@@H]1CCc2c1oc1nnncc21)c1nc[nH]c1Cl | 300 |
| NC(=O)c1nc(C(=O)Nc2cc(Cl)c3ccoc3c2)n[nH]1 | 0 |

C5H8FNO (±0.8 kJ/mol)

| isomer | enthalpy above the lowest of these (kJ/mol) |
| --- | --- |
| NC[C@@H](C=O)/C=C\F | 0 |
| NC[C@@H](C=O)/C=C/F | 5 |